Reaction thermochemistry, calculated (isolated molecules, 298.15 K, machine-learned potential, ±0.03 eV)

reaction: ΔH (eV); Gibbs energy of reaction (eV)
C=CC1CCC(CO)C1 + Cl -> OCC1CCC(CCCl)C1: -0.643; -0.156
C=CC1CCC(CO)C1 + [H][H] -> CCC1CCC(CO)C1: -1.286; -0.921